## Calculated bonds broken and formed (isolated molecules, 298.15 K, bond dissociation enthalpies in kJ/mol, machine-learned potential, ±3 kJ/mol)

COC(=O)C1CCC1c1ccc(N)cc1 + chlorine, ClCl -> COC(=O)C1CCC1c1ccc(N)cc1Cl + hydrogen chloride, Cl
Broken: C-H in COC(=O)C1CCC1c1ccc(N)cc1 468.0, Cl-Cl in chlorine, ClCl 242.0
Formed: C-Cl in COC(=O)C1CCC1c1ccc(N)cc1Cl 405.2, H-Cl in hydrogen chloride, Cl 431.1
ΔH = 710.0 - 836.3 = -126.3 kJ/mol